Computed binding of pairs of molecules (isolated molecules, best geometry found, against the relaxed molecules far apart, from a machine-learned potential, ±0.1 kcal/mol)

| pair | binding energy (kcal/mol) |
| --- | --- |
| C=CCC=C=O with O=c1cccc[nH]1 | 7.8 |
| CN(C)CCF with CC#N | 5.4 |
| Cc1ccon1 with CCl | 4.8 |